Electron affinities of radicals, calculated (gas phase, 298.15 K, ±0.5 kcal/mol)

radical: anion | electron affinity (kcal/mol)
COCOCB([O])O: COCOCB([O-])O | 70.3